## Computed enthalpies of isomers (isolated molecules, 298.15 K)

### C9H5F3N2O2 (±0.03 eV)

isomer	ΔH relative to the lowest isomer listed (eV)
O=C(O)c1nc2ccc(C(F)(F)F)cc2[nH]1	0.000
O=C(O)c1ccc2nc(C(F)(F)F)[nH]c2c1	0.169
N#Cc1ccc(N(C(=O)O)C(F)(F)F)cc1	0.818
N#CN(C(=O)O)c1ccc(C(F)(F)F)cc1	1.098
FC(F)(F)Oc1nccc(-c2ccco2)n1	1.656
FC(F)(F)c1ccc(Oc2ncon2)cc1	2.722
O=[N+]([O-])c1c[nH]c2cc(C(F)(F)F)ccc12	3.506
O=[N+]([O-])c1cc2cccc(C(F)(F)F)c2[nH]1	3.559

### C11H13F3NP (±0.011 eV)

isomer	ΔH relative to the lowest isomer listed (eV)
CP(C)C/N=C/c1ccc(C(F)(F)F)cc1	0.000
CP(C)C/N=C\c1ccc(C(F)(F)F)cc1	0.265

### C7H5F3N2S (±0.01 eV)

isomer	ΔH relative to the lowest isomer listed (eV)
FC(F)[C@H]1Sc2nccnc2[C@@H]1F	0.000
FC(F)[C@H]1Sc2nccnc2[C@H]1F	0.008

### C11H15NOS (±0.03 eV)

isomer	ΔH relative to the lowest isomer listed (eV)
CSCC(=O)NCc1ccc(C)cc1	0.000
Cc1ccc(CC(=O)SCCN)cc1	0.323

### C10H13N3O3 (±0.011 eV)

isomer	ΔH relative to the lowest isomer listed (eV)
CN(C)/C(Cc1ccc([N+](=O)[O-])cc1)=N/O	0.000
CN(C)/C(Cc1ccc([N+](=O)[O-])cc1)=N\O	0.160

### C6H10O3 (±0.008 eV)

isomer	ΔH relative to the lowest isomer listed (eV)
C=C[C@H](O)O/C=C\OC	0.000
C=C[C@H](O)O/C=C/OC	0.036

### C8H7N7O3 (±0.012 eV)

isomer	ΔH relative to the lowest isomer listed (eV)
C#CO[C@H](C)Oc1nnn(/C=C/c2nnon2)n1	0.000
C#CO[C@H](C)Oc1nnn(/C=C\c2nnon2)n1	0.188

### C15H13ClN4O (±0.04 eV)

isomer	ΔH relative to the lowest isomer listed (eV)
Cc1cc(Cc2cc(Cl)ccc2C(N)=O)c2n[nH]nc2c1	0.000
Cl[C@H]1Cc2cn[nH]c2[C@@H]1OCc1ncc2ccccc2n1	1.125